## Computed vibrations of C[C@@H]1C[C@H](Br)C[C@@H]1F, C6H10BrF (gas phase, harmonic)

Vibrational wavenumbers, cm⁻¹: 37, 123, 192, 225, 252, 277, 344, 408, 451, 550, 639, 763, 820, 878, 920, 936, 967, 1006, 1020, 1065, 1096, 1147, 1150, 1204, 1223, 1262, 1290, 1297, 1332, 1351, 1357, 1382, 1397, 1420, 1478, 1500, 1504, 1510, 3014, 3045, 3060, 3080, 3094, 3103, 3117, 3126, 3135, 3139
Zero-point energy: 399 kJ/mol
Entropy at 298.15 K (vibrations below 60 cm^-1 counted as 60): 384.2 J/(mol K)
Rotational constants (GHz): 3.086, 0.680, 0.620